# Computed electron affinities of radicals (gas phase, 298.15 K, machine-learned potential, ±0.02 eV)

radical: anion | electron affinity (eV)
[C]#CC1CCC(=O)C(Cl)C1: [C-]#CC1CCC(=O)C(Cl)C1 | 3.488
C#CC1C[CH]C(=O)C(Cl)C1: C#CC1C[CH-]C(=O)C(Cl)C1 | 2.160
C#CC1CCC(=O)[C](Cl)C1: C#CC1CCC(=O)[C-](Cl)C1 | 2.072
[C]#CC1CCC(=O)C(F)C1: [C-]#CC1CCC(=O)C(F)C1 | 3.477
C#CC1C[CH]C(=O)C(F)C1: C#CC1C[CH-]C(=O)C(F)C1 | 2.112
C#CC1CCC(=O)[C](F)C1: C#CC1CCC(=O)[C-](F)C1 | 1.809